Distorted molecules, computed positions (Å) and forces (eV/Å, ±0.009). Atoms in the order of the SMILES, hydrogens last

## C=C/C=C(\N)C(=O)C1CCC1

Energy above the relaxed shape: 2.211 eV

C1: at (-0.918, -3.767, 0.667); force (-0.010, 0.003, -0.004)
C2: at (0.141, -2.947, 0.737); force (0.030, -0.046, 0.019)
C3: at (0.153, -1.606, 0.202); force (-0.021, 0.049, -0.027)
C4: at (1.236, -0.791, 0.201); force (-0.036, 0.075, -0.040)
N5: at (2.477, -1.115, 0.715); force (0.048, -0.045, 0.010)
C6: at (1.162, 0.600, -0.331); force (0.313, -0.048, -0.245)
O7: at (2.183, 1.265, -0.382); force (0.048, 0.011, 0.076)
C8: at (-0.166, 1.170, -0.742); force (2.657, 0.147, -1.655)
C9: at (-0.201, 2.650, -1.167); force (0.759, 1.116, -2.106)
C10: at (-1.517, 2.808, -0.374); force (0.393, 3.350, -1.142)
C11: at (-0.928, 1.732, 0.336); force (-7.644, -7.395, 3.270)
H12: at (-0.892, -4.758, 1.095); force (0.005, 0.005, -0.001)
H13: at (-1.833, -3.456, 0.181); force (-0.012, 0.007, -0.004)
H14: at (1.033, -3.298, 1.243); force (-0.005, 0.004, -0.002)
H15: at (-0.768, -1.231, -0.219); force (-0.029, 0.027, 0.019)
H16: at (2.754, -2.079, 0.650); force (-0.017, 0.042, 0.005)
H17: at (3.190, -0.462, 0.427); force (-0.007, -0.001, 0.001)
H18: at (-0.641, 0.527, -1.483); force (-0.409, 0.048, 0.410)
H19: at (0.625, 3.188, -0.707); force (-0.021, -0.021, 0.004)
H20: at (-0.218, 2.864, -2.232); force (0.092, 0.092, -0.169)
H21: at (-1.648, 3.717, 0.207); force (-0.013, 0.258, -0.226)
H22: at (-2.388, 2.665, -1.010); force (0.049, -0.514, 0.303)
H23: at (-1.961, 0.805, 0.601); force (2.395, 2.062, -0.231)
H24: at (-0.634, 1.732, 1.324); force (1.434, 0.775, 1.734)

## N=C(Cc1ccc([N+](=O)[O-])cc1)OCCl

Energy above the relaxed shape: 6.856 eV

N1: at (2.259, -2.331, 0.726); force (4.804, 0.001, 6.733)
C2: at (1.088, -2.157, 0.476); force (-4.424, 3.986, -1.437)
C3: at (-0.059, -1.331, 1.281); force (0.313, -10.254, 0.752)
C4: at (-0.469, -0.180, 0.681); force (-1.339, 8.043, 0.828)
C5: at (0.467, 1.091, 0.949); force (-1.871, -4.402, -3.614)
C6: at (0.094, 2.247, 0.247); force (-1.849, -3.553, 2.056)
C7: at (-1.220, 2.310, -0.162); force (1.196, 1.643, 1.067)
N8: at (-1.754, 3.733, -0.602); force (16.363, -7.489, 7.312)
O9: at (-0.942, 4.501, -0.794); force (6.471, 7.090, 0.047)
O10: at (-2.691, 3.646, -1.035); force (-23.398, -0.240, -8.990)
C11: at (-2.107, 1.274, -0.167); force (-0.725, 3.484, -0.958)
C12: at (-1.860, 0.081, 0.294); force (6.007, -3.002, 1.454)
O13: at (0.725, -2.176, -0.826); force (-0.196, -0.396, -1.003)
C14: at (1.779, -2.457, -1.760); force (0.563, -2.667, 3.109)
Cl15: at (2.654, -1.116, -2.307); force (0.641, 1.484, -0.340)
H16: at (2.418, -2.045, 1.896); force (-0.445, -1.274, -4.264)
H17: at (-0.941, -2.246, 1.321); force (1.813, 2.603, -0.299)
H18: at (0.323, -1.477, 2.274); force (0.035, 1.263, 0.778)
H19: at (1.511, 0.760, 1.092); force (-0.538, 0.769, 0.505)
H20: at (0.701, 3.034, 0.303); force (2.106, 3.255, -0.248)
H21: at (-3.029, 1.512, -0.558); force (-2.125, 0.414, -0.623)
H22: at (-2.491, -0.732, 0.261); force (-1.458, -1.427, -0.087)
H23: at (2.511, -3.203, -1.255); force (-1.243, 1.356, -1.031)
H24: at (1.266, -2.917, -2.531); force (-0.700, -0.689, -1.743)

## NC(=O)N(C(=O)O)C(F)F

Energy above the relaxed shape: 0.426 eV

N1: at (-0.851, 0.627, 1.648); force (-0.645, 3.680, 0.462)
C2: at (-0.337, 0.962, 0.465); force (0.263, 1.239, -1.691)
O3: at (-0.284, 2.132, -0.027); force (-0.382, -2.263, 1.855)
N4: at (0.142, -0.103, -0.301); force (0.828, -0.025, -1.621)
C5: at (0.791, 0.030, -1.621); force (-0.810, 2.353, 0.348)
O6: at (1.160, -0.905, -2.233); force (0.487, -1.244, -0.404)
O7: at (0.861, 1.277, -2.050); force (0.277, -0.967, -0.152)
C8: at (0.080, -1.432, 0.061); force (-0.602, -1.797, 2.728)
F9: at (-1.179, -1.872, 0.344); force (-0.641, 0.438, -0.557)
F10: at (0.690, -1.671, 1.278); force (0.536, 0.511, -0.039)
H11: at (-0.908, -0.290, 2.012); force (-0.003, -0.590, 0.267)
H12: at (-1.202, 1.489, 2.151); force (0.515, -2.003, -0.577)
H13: at (0.425, 1.833, -1.372); force (-0.202, 0.628, 0.359)
H14: at (0.513, -2.121, -0.615); force (0.379, 0.040, -0.977)

## NC[C@@H](CO)CC1CC1

Energy above the relaxed shape: 1.399 eV

N1: at (-0.748, -2.637, 0.148); force (-1.004, -0.530, -0.863)
C2: at (-1.098, -1.700, 1.211); force (0.665, 3.337, -1.771)
C3: at (-0.309, -0.263, 0.982); force (-0.352, -2.269, -0.094)
C4: at (1.177, -0.505, 1.020); force (1.747, -1.145, 3.095)
O5: at (1.727, -1.299, -0.032); force (1.496, 3.414, 0.573)
C6: at (-0.599, 0.354, -0.368); force (-5.175, 2.396, 2.475)
C7: at (-0.148, 1.777, -0.482); force (-0.815, -1.274, 1.310)
C8: at (-0.062, 2.344, -1.798); force (-0.631, 4.021, -1.399)
C9: at (1.131, 1.986, -1.118); force (4.555, -0.537, 1.764)
H10: at (-1.203, -2.373, -0.754); force (0.582, 0.028, 1.073)
H11: at (-1.186, -3.540, 0.345); force (0.343, 0.233, 0.068)
H12: at (-0.793, -2.064, 2.156); force (0.192, -0.532, 0.875)
H13: at (-2.134, -1.356, 1.213); force (-0.275, -0.563, 0.173)
H14: at (-0.641, 0.364, 1.840); force (0.388, -0.154, -0.686)
H15: at (1.422, -1.030, 2.052); force (-0.395, 0.760, -1.694)
H16: at (1.754, 0.421, 1.090); force (-0.173, -0.036, -0.391)
H17: at (1.170, -2.013, -0.068); force (-2.096, -3.022, -0.400)
H18: at (-0.372, -0.248, -1.165); force (1.196, -1.291, -1.913)
H19: at (-1.770, 0.481, -0.453); force (1.661, -0.613, 0.180)
H20: at (-0.420, 2.478, 0.276); force (-0.285, -0.059, 0.632)
H21: at (-0.286, 1.773, -2.613); force (-0.931, -1.279, -2.041)
H22: at (-0.208, 3.450, -1.920); force (-0.164, -1.329, 0.035)
H23: at (1.697, 1.076, -1.300); force (-0.305, 0.070, -0.548)
H24: at (1.797, 2.696, -0.635); force (-0.224, 0.376, -0.452)

## CC(C)C(=O)C(=O)C#N

Energy above the relaxed shape: 0.284 eV

C1: at (1.735, 0.188, 0.987); force (-0.042, -0.513, 0.889)
C2: at (0.257, -0.115, 0.669); force (1.220, 0.575, 0.450)
C3: at (-0.611, 1.079, 1.105); force (-1.768, -1.262, -1.004)
C4: at (0.149, -0.302, -0.830); force (-3.184, -1.356, 3.198)
O5: at (0.914, -0.009, -1.657); force (2.241, 0.917, -2.311)
C6: at (-1.176, -0.993, -1.249); force (-1.328, -1.170, -0.645)
O7: at (-2.007, -1.538, -0.538); force (1.358, 0.977, -0.330)
C8: at (-1.367, -1.084, -2.727); force (0.065, 0.258, -0.960)
N9: at (-1.523, -1.123, -3.886); force (0.131, -0.009, 1.326)
H10: at (1.862, 0.342, 2.080); force (-0.061, -0.288, -0.648)
H11: at (2.386, -0.627, 0.646); force (-0.149, 0.168, 0.239)
H12: at (2.092, 1.090, 0.515); force (-0.124, 0.307, -0.323)
H13: at (-0.065, -1.021, 1.226); force (0.053, 0.436, -0.643)
H14: at (-0.557, 1.218, 2.164); force (0.218, 0.224, 0.538)
H15: at (-0.352, 1.958, 0.556); force (0.448, 0.670, -0.092)
H16: at (-1.693, 0.891, 0.857); force (0.922, 0.068, 0.314)

## C[C@@H](O)[C@@H](O)CF

Energy above the relaxed shape: 7.119 eV

C1: at (-1.634, 0.553, -0.068); force (-17.805, -1.095, 4.986)
C2: at (-0.446, 0.838, -0.307); force (17.093, 3.448, -4.820)
O3: at (0.182, 1.801, 0.707); force (2.358, -1.732, -1.819)
C4: at (0.645, -0.405, -0.517); force (-2.819, 5.108, 11.555)
O5: at (1.787, 0.136, -0.750); force (7.281, -3.025, -0.689)
C6: at (0.447, -1.406, 0.864); force (13.660, 4.298, -4.980)
F7: at (1.387, -2.502, 0.407); force (-1.982, 1.584, 1.740)
H8: at (-2.240, 1.580, -0.105); force (0.913, -1.725, 0.211)
H9: at (-1.820, 0.299, 1.062); force (0.420, 0.047, -1.836)
H10: at (-2.483, -0.087, -0.641); force (2.998, 0.896, 0.676)
H11: at (-0.239, 1.419, -1.299); force (-0.704, -1.011, 1.288)
H12: at (1.221, 1.747, 0.431); force (-3.728, 0.221, 0.973)
H13: at (0.203, -0.876, -1.131); force (-4.924, -6.586, -9.089)
H14: at (2.487, -0.755, -0.773); force (-2.484, 3.916, 0.026)
H15: at (-0.437, -1.569, 0.848); force (-10.542, -3.304, 0.470)
H16: at (0.878, -0.675, 1.526); force (0.266, -1.037, 1.308)